## Conformers, calculated (gas phase, atoms numbered as in the SMILES, hydrogens last, machine-learned potential, ±0.004 eV)

### COC(=O)[C@H]1CNN[C@@H]1OCC(=O)c1cccnc1

{"conformer": "1", "shape": "C1-O2-C3-O4 0°; O2-C3-C5-C6 114°; N8-C9-O10-C11 77°; C9-O10-C11-C12 -75°; O10-C11-C12-O13 140°", "energy_above_the_lowest_ev": 0.000}
{"conformer": "2", "shape": "C1-O2-C3-O4 5°; O2-C3-C5-C6 -59°; N8-C9-O10-C11 90°; C9-O10-C11-C12 75°; O10-C11-C12-O13 -5°", "energy_above_the_lowest_ev": 0.017}
{"conformer": "3", "shape": "C1-O2-C3-O4 0°; O2-C3-C5-C6 127°; N8-C9-O10-C11 62°; C9-O10-C11-C12 -170°; O10-C11-C12-O13 -130°", "energy_above_the_lowest_ev": 0.018}
{"conformer": "4", "shape": "C1-O2-C3-O4 0°; O2-C3-C5-C6 45°; N8-C9-O10-C11 106°; C9-O10-C11-C12 -79°; O10-C11-C12-O13 4°; hydrogen bond N8-H···O13 2.16 Å", "energy_above_the_lowest_ev": 0.105}
{"conformer": "5", "shape": "C1-O2-C3-O4 -4°; O2-C3-C5-C6 130°; N8-C9-O10-C11 175°; C9-O10-C11-C12 -59°; O10-C11-C12-O13 130°", "energy_above_the_lowest_ev": 0.138}

### COC(=O)[C@H]1CNc2ccnnc21

{"conformer": "1", "shape": "C1-O2-C3-O4 -4°; O2-C3-C5-C6 150°", "energy_above_the_lowest_ev": 0.000}
{"conformer": "2", "shape": "C1-O2-C3-O4 -3°; O2-C3-C5-C6 165°", "energy_above_the_lowest_ev": 0.036}
{"conformer": "3", "shape": "C1-O2-C3-O4 4°; O2-C3-C5-C6 -59°", "energy_above_the_lowest_ev": 0.053}
{"conformer": "4", "shape": "C1-O2-C3-O4 1°; O2-C3-C5-C6 -129°", "energy_above_the_lowest_ev": 0.060}
{"conformer": "5", "shape": "C1-O2-C3-O4 0°; O2-C3-C5-C6 77°", "energy_above_the_lowest_ev": 0.083}

### COC(=O)[C@H]1CNc2cocc21

{"conformer": "1", "shape": "C1-O2-C3-O4 0°; O2-C3-C5-C6 -176°", "energy_above_the_lowest_ev": 0.000}
{"conformer": "2", "shape": "C1-O2-C3-O4 -1°; O2-C3-C5-C6 -175°", "energy_above_the_lowest_ev": 0.029}
{"conformer": "3", "shape": "C1-O2-C3-O4 -1°; O2-C3-C5-C6 43°", "energy_above_the_lowest_ev": 0.029}
{"conformer": "4", "shape": "C1-O2-C3-O4 0°; O2-C3-C5-C6 50°", "energy_above_the_lowest_ev": 0.077}

### COC(=O)[C@H]1CNc2nn(CNc3cnsn3)nc21

{"conformer": "1", "shape": "C1-O2-C3-O4 -2°; O2-C3-C5-C6 179°; N9-N10-C11-N12 -69°; N10-C11-N12-C13 -64°; C11-N12-C13-C14 -25°", "energy_above_the_lowest_ev": 0.000}
{"conformer": "2", "shape": "C1-O2-C3-O4 -1°; O2-C3-C5-C6 -170°; N9-N10-C11-N12 -66°; N10-C11-N12-C13 -62°; C11-N12-C13-C14 -27°", "energy_above_the_lowest_ev": 0.001}
{"conformer": "3", "shape": "C1-O2-C3-O4 2°; O2-C3-C5-C6 -62°; N9-N10-C11-N12 91°; N10-C11-N12-C13 -62°; C11-N12-C13-C14 -30°", "energy_above_the_lowest_ev": 0.030}
{"conformer": "4", "shape": "C1-O2-C3-O4 -2°; O2-C3-C5-C6 179°; N9-N10-C11-N12 -51°; N10-C11-N12-C13 -67°; C11-N12-C13-C14 163°", "energy_above_the_lowest_ev": 0.031}